Geometry (computed, isolated molecules, Å, at the energy minimum):

**O=C(O)/C=C/[C@H]1C[C@@H]1c1ccco1, C10H10O3**

Rotational constants (GHz): 2.236, 0.293, 0.276

23
O=C(O)/C=C/[C@H]1C[C@@H]1c1ccco1
O 0.869 2.255 0.994
H -0.263 1.195 -1.243
O -3.967 -1.790 -1.048
C 1.426 1.395 0.093
H -4.879 -2.100 -1.092
C 0.029 -0.742 -0.216
C 1.895 2.850 1.659
H 1.615 3.569 2.406
C 3.086 2.390 1.211
H -1.812 -0.801 -1.383
C -2.093 -1.866 0.392
H -1.695 -2.224 1.331
H 1.991 -0.929 -1.229
H 4.058 2.691 1.558
H 0.467 -1.061 0.719
C -1.360 -1.134 -0.455
C 0.492 0.618 -0.726
C 0.968 -0.628 -1.394
C 2.780 1.439 0.184
H 3.474 0.877 -0.415
C -3.488 -2.244 0.134
H 0.570 -0.859 -2.370
O -4.164 -2.899 0.889

**O=C(O)/C=C\[C@H]1C[C@H]1c1ccco1, C10H10O3**

Rotational constants (GHz): 1.724, 0.392, 0.356

23
O=C(O)/C=C\[C@H]1C[C@H]1c1ccco1
H -3.259 -0.710 2.552
C 0.465 0.966 -0.540
H -0.084 3.256 -4.171
C -2.205 -0.864 2.415
O 0.310 1.139 -3.509
H 0.116 3.017 -0.804
H -0.189 -2.404 -0.654
H 0.573 -0.573 -2.064
H 2.259 -1.951 -0.843
C 0.205 -1.558 -0.108
C 0.665 -0.407 -1.004
O -0.053 3.327 -3.209
C 0.001 -1.153 2.450
H 1.022 -1.253 2.774
C -0.449 -1.289 1.176
H -1.179 -0.708 4.322
C 1.660 -1.271 -0.259
C 0.183 2.074 -2.755
H 0.490 1.104 0.537
O -1.802 -1.112 1.140
H 2.164 -0.817 0.582
C -1.147 -0.873 3.260
C 0.252 2.061 -1.286

**Clc1nonc1Br, C2BrClN2O**

Rotational constants (GHz): 2.145, 1.166, 0.755

7
Clc1nonc1Br
Br 1.478 -1.343 -1.492
C -0.737 0.078 -0.182
O 0.275 0.884 1.498
C 0.633 -0.308 -0.221
Cl -1.949 -0.310 -1.290
N 1.242 0.191 0.813
N -0.943 0.808 0.875

**CC(=O)[C@]1(S(N)(=O)=O)CCC[C@@](C(C)=O)(S(C)(=O)=O)SC1, C11H19NO6S3**

Rotational constants (GHz): 0.479, 0.170, 0.157

40
CC(=O)[C@]1(S(N)(=O)=O)CCC[C@@](C(C)=O)(S(C)(=O)=O)SC1
S 0.276 -1.113 -0.975
C -3.533 -0.407 0.385
H -0.880 2.699 0.359
H 1.263 2.451 -0.422
H 0.035 2.886 -2.365
C -0.662 1.644 0.190
H 0.149 -2.330 0.989
O -2.321 -2.445 0.444
C -1.103 0.901 1.453
C -2.337 -1.257 0.688
H -0.271 -3.124 3.150
S -1.296 -1.153 3.138
O -2.625 -0.777 3.499
H -0.426 1.194 2.259
C 0.860 0.928 -2.619
C 0.837 1.502 -0.103
C -1.112 -0.634 1.392
H 1.367 1.234 0.812
C 1.155 0.461 -1.179
H -3.940 -0.019 1.319
H 1.063 -0.857 1.302
H 0.690 2.534 -3.981
H -1.857 -3.242 2.568
H -3.259 0.442 -0.241
C 0.840 2.399 -2.915
O -0.158 -0.674 3.853
O 3.581 1.413 -1.510
O 0.684 0.092 -3.477
N -1.217 -2.775 3.197
S 2.962 0.192 -1.071
H 3.056 -0.761 -3.231
C 0.168 -1.254 0.830
O 3.235 -0.308 0.246
H 4.426 -1.183 -2.158
C 3.345 -1.077 -2.234
H -1.251 1.339 -0.677
H 1.782 2.848 -2.603
H -4.275 -1.016 -0.120
H -2.093 1.240 1.751
H 2.841 -1.992 -1.945

**O=S(=O)(c1nnc(/C=N/O)o1)[C@H]1CC[C@H]2Sc3cc[nH]c3C[C@@H]2C1, C14H16N4O4S2**

Rotational constants (GHz): 0.282, 0.186, 0.151

40
O=S(=O)(c1nnc(/C=N/O)o1)[C@H]1CC[C@H]2Sc3cc[nH]c3C[C@@H]2C1
S 1.399 -3.209 -0.316
C 1.603 1.199 0.382
C -2.528 3.371 1.464
C -1.715 3.545 0.373
H -3.398 3.916 1.783
H 0.065 -0.246 0.157
H -1.818 4.302 -0.384
H 0.419 0.860 2.956
H 3.218 -1.118 -1.654
H -3.680 -0.467 -1.859
C -0.278 -2.621 -0.456
O 1.819 -3.584 -1.627
H 3.024 1.305 -1.256
C -0.940 1.785 1.574
C 2.771 0.628 -0.440
N -2.182 -0.455 -3.304
C 0.722 0.085 0.965
H 1.989 1.810 1.202
S 0.614 2.289 -0.678
H 2.373 -0.717 2.082
C -0.709 2.538 0.445
O -0.651 -1.963 -1.579
C -1.898 -1.556 -1.252
C 2.268 -1.732 0.184
O -3.072 0.300 -4.041
H 1.523 -0.698 -1.580
N -2.262 -1.929 -0.064
N -1.181 -2.631 0.466
H -2.465 1.949 3.025
H 1.017 -1.819 1.964
C -0.182 0.603 2.076
H 3.235 -2.158 0.467
N -2.050 2.311 2.187
O 1.398 -4.135 0.768
H -2.582 0.483 -4.847
C 1.596 -1.082 1.407
H -0.867 -0.195 2.375
H 3.656 0.563 0.195
C -2.689 -0.769 -2.174
C 2.438 -0.756 -0.988

**O=S(=O)(c1nnc(/C=N\O)o1)[C@H]1CC[C@H]2Sc3cc[nH]c3C[C@@H]2C1, C14H16N4O4S2**

Rotational constants (GHz): 0.355, 0.188, 0.157

40
O=S(=O)(c1nnc(/C=N\O)o1)[C@H]1CC[C@H]2Sc3cc[nH]c3C[C@@H]2C1
C 0.118 -1.520 -1.826
O 3.517 0.795 0.281
H 3.099 -1.744 1.718
C -0.631 -1.431 0.597
H -1.023 -1.336 2.715
H 0.921 -1.217 -2.502
H -0.719 -2.522 0.581
H -1.683 4.195 1.128
O -0.871 2.195 -1.238
H 0.480 0.069 -0.456
H 2.564 -1.277 -0.686
H -1.464 1.923 -1.951
N 1.208 2.119 2.910
C 1.106 -1.438 2.465
H -3.104 0.452 -4.500
S -2.287 -0.733 0.261
C -2.229 -0.564 -1.476
S 2.936 0.463 1.544
H -0.346 0.118 2.044
H 0.092 -2.615 -1.829
C 0.439 -1.021 -0.415
O 0.866 2.002 0.726
H -4.134 0.506 -1.993
H -0.872 -0.683 -4.347
C 2.206 -1.179 1.433
N -1.598 3.167 -0.587
C -1.175 -0.939 -2.271
H 1.743 -2.670 0.008
N 0.119 2.919 2.590
C -2.684 0.087 -3.580
C -0.274 -0.969 2.011
N -1.463 -0.533 -3.551
H 1.366 -0.983 3.421
C 1.791 -1.576 0.022
C -1.142 3.440 0.578
O 3.687 0.505 2.755
H 1.083 -2.519 2.624
C -0.053 2.808 1.306
C 1.601 1.612 1.789
C -3.190 0.092 -2.301